Conformers (calculated, gas phase, atoms numbered as in the SMILES, hydrogens last, from a machine-learned potential, ±0.1 kcal/mol)

N[C@@]12CCCC[C@@H]1C[C@H](F)C[C@@H](S)CS2:

conformer  shape                                                                                               ΔE (kcal/mol)
1          H16-N1-C2-C3 63°; C11-C12-S13-H33 -61°; N1 on C2 axial; S15 on C2 equatorial; C8 on C7 axial        0.00
2          H16-N1-C2-C3 63°; C11-C12-S13-H33 68°; N1 on C2 axial; S15 on C2 equatorial; C8 on C7 axial         0.26
3          H16-N1-C2-C3 -62°; C11-C12-S13-H33 -60°; N1 on C2 axial; S15 on C2 equatorial; C8 on C7 axial       0.82
4          H16-N1-C2-C3 49°; C11-C12-S13-H33 -169°; N1 on C2 equatorial; S15 on C2 axial; C8 on C7 equatorial  3.02
5          H16-N1-C2-C3 48°; C11-C12-S13-H33 61°; N1 on C2 equatorial; S15 on C2 axial; C8 on C7 equatorial    3.13

N[C@@]12CCCC[C@@H]1C[C@H](F)C[C@H](S)CS2:

conformer  shape                                                                                              ΔE (kcal/mol)
1          H16-N1-C2-C3 180°; C11-C12-S13-H33 172°; N1 on C2 axial; S15 on C2 equatorial; C8 on C7 axial      0.00
2          H16-N1-C2-C3 180°; C11-C12-S13-H33 -62°; N1 on C2 axial; S15 on C2 equatorial; C8 on C7 axial      0.05
3          H16-N1-C2-C3 180°; C11-C12-S13-H33 48°; N1 on C2 axial; S15 on C2 equatorial; C8 on C7 axial       0.34
4          H16-N1-C2-C3 47°; C11-C12-S13-H33 -65°; N1 on C2 equatorial; S15 on C2 axial; C8 on C7 equatorial  2.32
5          H16-N1-C2-C3 48°; C11-C12-S13-H33 174°; N1 on C2 equatorial; S15 on C2 axial; C8 on C7 equatorial  3.53

CN(C)CC[C@@H](O)Cl:

conformer  shape                                                                                                   ΔE (kcal/mol)
1          C1-N2-C4-C5 -162°; N2-C4-C5-C6 58°; C4-C5-C6-O7 -59°; C5-C6-O7-H20 38°; hydrogen bond O7-H···N2 1.85 Å  0.00
2          C1-N2-C4-C5 -77°; N2-C4-C5-C6 -71°; C4-C5-C6-O7 44°; C5-C6-O7-H20 1°; hydrogen bond O7-H···N2 1.85 Å    3.32
3          C1-N2-C4-C5 -68°; N2-C4-C5-C6 -50°; C4-C5-C6-O7 -13°; C5-C6-O7-H20 47°; hydrogen bond O7-H···N2 1.90 Å  3.86
4          C1-N2-C4-C5 -166°; N2-C4-C5-C6 59°; C4-C5-C6-O7 65°; C5-C6-O7-H20 -174°                                 4.61
5          C1-N2-C4-C5 -71°; N2-C4-C5-C6 -174°; C4-C5-C6-O7 -58°; C5-C6-O7-H20 -178°                               6.32

O=C(CCl)OC(=O)COC(F)(F)F:

conformer  shape                                                                                         ΔE (kcal/mol)
1          O1-C2-C3-Cl4 -136°; O1-C2-O5-C6 -142°; C2-O5-C6-O7 19°; O5-C6-C8-O9 -174°; C6-C8-O9-C10 -97°  0.00
2          O1-C2-C3-Cl4 4°; O1-C2-O5-C6 19°; C2-O5-C6-O7 -136°; O5-C6-C8-O9 24°; C6-C8-O9-C10 -169°      0.25
3          O1-C2-C3-Cl4 136°; O1-C2-O5-C6 141°; C2-O5-C6-O7 -18°; O5-C6-C8-O9 175°; C6-C8-O9-C10 -177°   0.34
4          O1-C2-C3-Cl4 141°; O1-C2-O5-C6 137°; C2-O5-C6-O7 -15°; O5-C6-C8-O9 21°; C6-C8-O9-C10 87°      1.01
5          O1-C2-C3-Cl4 116°; O1-C2-O5-C6 14°; C2-O5-C6-O7 -133°; O5-C6-C8-O9 23°; C6-C8-O9-C10 -169°    1.21

CC(=O)[C@@H]1C[C@@H](C)CN[C@H]2COCC[C@]21F:

conformer  shape                                                                       ΔE (kcal/mol)
1          C1-C2-C4-C5 -104°; N9 on C10 axial; F16 on C15 axial; C4 on C15 equatorial  0.00
2          C1-C2-C4-C5 30°; N9 on C10 axial; F16 on C15 axial; C4 on C15 equatorial    1.51
3          C1-C2-C4-C5 37°                                                             2.79
4          C1-C2-C4-C5 36°; N9 on C10 axial; F16 on C15 axial; C4 on C15 equatorial    3.30

CO[C@@H]1CCCC[C@@H]1F:

conformer  shape                                                   ΔE (kcal/mol)
1          C1-O2-C3-C4 -155°; O2 on C3 axial; F9 on C8 equatorial  0.00
2          C1-O2-C3-C4 -171°; O2 on C3 equatorial; F9 on C8 axial  0.64
3          C1-O2-C3-C4 -167°                                       5.70
4          C1-O2-C3-C4 -66°                                        6.05
5          C1-O2-C3-C4 -176°                                       6.75